# Electron affinities of radicals, calculated (gas phase, 298.15 K, from a machine-learned potential, ±2 kJ/mol)

radical: anion | electron affinity (kJ/mol)
[O]N1CCN(S)CC1: [O-]N1CCN(S)CC1 | 82.1
ON1CCN([S])CC1: ON1CCN([S-])CC1 | 143.6
[O]c1ccc2c(C(=O)O)c[nH]c2c1: O=C(O)c1c[nH]c2cc([O-])ccc12 | 221.7
O=C(O)C1=C[N]c2cc(O)ccc21: O=C(O)c1c[n-]c2cc(O)ccc12 | 290.5
[O]C(=O)c1c[nH]c2cc(O)ccc12: O=C([O-])c1c[nH]c2cc(O)ccc12 | 334.7